Enthalpies of isomers (computed, gas phase, 298.15 K, from a machine-learned potential, ±0.01 eV)

C5H10OS

{"isomer": "CC(C)[C@@H]1O[C@H]1S", "delta_h_relative_to_the_lowest_isomer_listed_ev": 0.004}
{"isomer": "CC(C)[C@@H]1O[C@@H]1S", "delta_h_relative_to_the_lowest_isomer_listed_ev": 0.000}

C13H26ClNOSi

{"isomer": "CC(C)(CC=O)[C@@]1(Cl)CCN[C@H]([Si](C)(C)C)C1", "delta_h_relative_to_the_lowest_isomer_listed_ev": 0.207}
{"isomer": "CC(C)(CC=O)[C@@]1(Cl)CCN[C@@H]([Si](C)(C)C)C1", "delta_h_relative_to_the_lowest_isomer_listed_ev": 0.000}

C10H12ClNO2

{"isomer": "COC/C(Cc1ccc(Cl)cc1)=N\\O", "delta_h_relative_to_the_lowest_isomer_listed_ev": 0.017}
{"isomer": "COC/C(Cc1ccc(Cl)cc1)=N/O", "delta_h_relative_to_the_lowest_isomer_listed_ev": 0.000}

C5H8F2O2Si

{"isomer": "O=C(/C=C/[SiH3])OCC(F)F", "delta_h_relative_to_the_lowest_isomer_listed_ev": 0.017}
{"isomer": "O=C(/C=C\\[SiH3])OCC(F)F", "delta_h_relative_to_the_lowest_isomer_listed_ev": 0.000}